Geometry, calculated (gas phase, Å, at the energy minimum)

28
C13H11NO3
H -0.5451 -4.4273 1.3926
O -2.2910 -3.6328 -0.3954
H 1.4467 1.9271 -3.1102
O 1.5622 -2.9530 1.9462
H -2.6845 2.2273 1.0567
H 0.8451 -0.1387 -1.9440
C 1.7241 1.7687 0.7330
C 0.7067 -2.7574 1.1295
C 1.2933 0.6550 0.0138
H 2.2200 3.9101 -1.8495
C 2.0551 2.9335 0.0614
C -2.3753 0.2197 0.5204
H 1.7965 1.6931 1.8081
C 1.9608 3.0005 -1.3281
O 0.9969 -0.4443 0.7723
C 0.6431 -1.6178 0.1102
C -3.2196 1.2797 1.0591
C -1.3006 -3.0683 -0.0209
C 1.1905 0.7082 -1.3708
H -3.5124 1.0532 2.0823
H -0.8094 -1.6624 -1.5493
H 1.3652 -1.8529 -0.6788
C -0.7988 -1.6862 -0.4598
H 2.3922 3.7927 0.6235
C 1.5297 1.8881 -2.0333
N -0.3967 -3.5598 0.9023
C -1.6729 -0.6481 0.0679
H -4.1216 1.3920 0.4610

Structure: CC#C[C@@H]1C(=O)NC(=O)[C@@H]1Oc1ccccc1

30
C14H13NO2
C 0.6252 1.9880 -2.2482
C -0.9551 0.0145 -0.5620
C 0.3848 -0.1061 -0.9295
C 0.9150 0.9788 2.4317
C 0.6211 0.3585 3.7186
H 1.9659 -1.4898 -1.3446
O 0.5426 1.7518 -3.4241
C -1.1898 -2.3960 -0.4707
C 1.3693 2.0685 0.0513
H -0.0177 -0.5122 3.5802
C 0.9267 -1.3790 -1.0635
H 0.5922 -3.4914 -0.9402
H -1.4399 -4.4541 0.0960
C 0.1494 -2.5094 -0.8350
H -2.5218 -3.9209 -1.1847
H 1.5356 0.0374 4.2134
C 1.2458 1.1105 -1.1647
H -1.4033 0.9931 -0.4397
O 0.0240 4.0897 0.4552
C 0.4189 3.2254 -0.2780
C 1.1337 1.4845 1.3604
H 2.2249 0.7858 -1.5110
N 0.1304 3.1237 -1.6281
C -1.7282 -1.1157 -0.3362
H -0.3946 3.8268 -2.1232
H -2.8226 -3.4249 0.4762
C -2.0394 -3.6164 -0.2552
H 2.3655 2.5201 0.0323
H 0.1069 1.0609 4.3716
H -2.7654 -1.0020 -0.0483

Structure: CC#C[C@@H]1C(=O)NC(=O)[C@@H]1c1ccc(C)cc1